# Vibrations of CN(C)[C@@]1(NN)CC[C@H](N)Cc2cc(C(F)F)c(N)cc21, C14H23F2N5, computed (gas phase, harmonic)

Vibrational wavenumbers, cm⁻¹: 41, 50, 74, 84, 112, 120, 150, 161, 166, 179, 203, 215, 226, 240, 246, 262, 278, 287, 292, 332, 344, 358, 360, 376, 391, 426, 427, 445, 458, 471, 511, 520, 537, 578, 595, 619, 642, 675, 699, 722, 763, 783, 792, 834, 840, 860, 888, 893, 900, 931, 954, 974, 988, 996, 1039, 1040, 1070, 1072, 1096, 1111, 1120, 1124, 1128, 1138, 1149, 1164, 1187, 1200, 1216, 1229, 1245, 1255, 1289, 1297, 1311, 1313, 1318, 1331, 1337, 1348, 1378, 1382, 1389, 1410, 1418, 1434, 1442, 1458, 1471, 1474, 1485, 1490, 1499, 1502, 1513, 1520, 1537, 1542, 1626, 1661, 1665, 1673, 1681, 2944, 2987, 3012, 3030, 3039, 3051, 3072, 3080, 3082, 3084, 3088, 3097, 3137, 3142, 3194, 3219, 3460, 3482, 3493, 3558, 3563, 3570, 3657
Zero-point energy: 237.4 kcal/mol
Entropy at 298.15 K (vibrations below 60 cm^-1 counted as 60): 605.9 J/(mol K)
Rotational constants (GHz): 0.480, 0.218, 0.184